**Conformers (computed, isolated molecules, atoms numbered as in the SMILES, hydrogens last, machine-learned potential, ±0.4 kJ/mol)**

C=C[C@@H]1N[C@H](Sc2cccc(C)c2)CC[C@@H]1Br

conformer,shape,relative energy (kJ/mol)
1,C1-C2-C3-N4 -11°; N4-C5-S6-C7 78°; C5-S6-C7-C8 155°; C2 on C3 equatorial; S6 on C5 equatorial; Br17 on C16 axial,0.00
2,C1-C2-C3-N4 -12°; N4-C5-S6-C7 78°; C5-S6-C7-C8 -26°; C2 on C3 equatorial; S6 on C5 equatorial; Br17 on C16 axial,0.65
3,C1-C2-C3-N4 7°; N4-C5-S6-C7 -77°; C5-S6-C7-C8 -134°; C2 on C3 equatorial; S6 on C5 equatorial; Br17 on C16 axial,1.65
4,C1-C2-C3-N4 -127°; N4-C5-S6-C7 79°; C5-S6-C7-C8 150°; C2 on C3 equatorial; S6 on C5 equatorial; Br17 on C16 axial,3.63
5,C1-C2-C3-N4 -126°; N4-C5-S6-C7 80°; C5-S6-C7-C8 -36°; C2 on C3 equatorial; S6 on C5 equatorial; Br17 on C16 axial,4.05

CC[C@@]1(N(C)c2ccoc2)CC[C@@H](F)[C@@H](Cl)[C@@H](NC)[C@]1(O)B(O)O

conformer,shape,relative energy (kJ/mol)
1,C1-C2-C3-N4 -73°; C2-C3-N4-C5 103°; C3-N4-C6-C7 77°; C15-C17-N18-C19 -73°; C17-C20-O21-H47 168°; hydrogen bond N18-H···O21 2.17 Å; hydrogen bond O24-H···O21 2.09 Å,0.00
2,C1-C2-C3-N4 -68°; C2-C3-N4-C5 -35°; C3-N4-C6-C7 67°; C15-C17-N18-C19 -65°; C17-C20-O21-H47 -96°; hydrogen bond O21-H···O24 2.16 Å,0.59
3,C1-C2-C3-N4 -89°; C2-C3-N4-C5 179°; C3-N4-C6-C7 79°; C15-C17-N18-C19 -120°; C17-C20-O21-H47 -28°; hydrogen bond O21-H···N18 1.80 Å; hydrogen bond O24-H···O21 2.21 Å,13.76
4,C1-C2-C3-N4 53°; C2-C3-N4-C5 -179°; C3-N4-C6-C7 85°; C15-C17-N18-C19 -69°; C17-C20-O21-H47 151°; hydrogen bond N18-H···O21 2.13 Å; hydrogen bond O23-H···O21 2.01 Å,25.18

CC[C@@]1(N(C)c2ccoc2)CC[C@@H](F)[C@H](Cl)[C@@H](NC)[C@]1(O)B(O)O

conformer,shape,relative energy (kJ/mol)
1,C1-C2-C3-N4 -81°; C2-C3-N4-C5 161°; C3-N4-C6-C7 -76°; C15-C17-N18-C19 62°; C17-C20-O21-H47 -150°; hydrogen bond O21-H···O24 2.20 Å; hydrogen bond O23-H···N18 1.87 Å,0.00
2,C1-C2-C3-N4 -65°; C2-C3-N4-C5 -40°; C3-N4-C6-C7 71°; C15-C17-N18-C19 60°; C17-C20-O21-H47 66°; hydrogen bond O24-H···O21 2.11 Å,48.74

CC[C@@]1(N(C)c2ccoc2)CC[C@@H](F)[C@H](Cl)[C@H](NC)[C@]1(O)B(O)O

conformer,shape,relative energy (kJ/mol)
1,C1-C2-C3-N4 -151°; C2-C3-N4-C5 -48°; C3-N4-C6-C7 150°; C15-C17-N18-C19 51°; C17-C20-O21-H47 -136°; hydrogen bond O21-H···O24 2.10 Å; hydrogen bond O23-H···N18 1.81 Å,0.00
2,C1-C2-C3-N4 -43°; C2-C3-N4-C5 81°; C3-N4-C6-C7 -146°; C15-C17-N18-C19 98°; C17-C20-O21-H47 -44°; hydrogen bond O23-H···O21 2.18 Å,22.19
3,C1-C2-C3-N4 -57°; C2-C3-N4-C5 164°; C3-N4-C6-C7 63°; C15-C17-N18-C19 143°; C17-C20-O21-H47 165°; hydrogen bond O23-H···O21 2.07 Å,24.18
4,C1-C2-C3-N4 -57°; C2-C3-N4-C5 74°; C3-N4-C6-C7 80°; C15-C17-N18-C19 61°; C17-C20-O21-H47 -157°,38.66
5,C1-C2-C3-N4 -57°; C2-C3-N4-C5 160°; C3-N4-C6-C7 62°; C15-C17-N18-C19 64°; C17-C20-O21-H47 -140°; hydrogen bond N18-H···O21 1.98 Å; hydrogen bond O21-H···O24 2.14 Å,39.78

C[S@@](=O)COC(=O)CC(C)(C)C

conformer,shape,relative energy (kJ/mol)
1,C1-S2-C4-O5 66°; S2-C4-O5-C6 89°; C4-O5-C6-O7 2°; O5-C6-C8-C9 104°; C6-C8-C9-C10 66°,0.00
2,C1-S2-C4-O5 175°; S2-C4-O5-C6 -81°; C4-O5-C6-O7 -4°; O5-C6-C8-C9 -92°; C6-C8-C9-C10 -180°,0.42
3,C1-S2-C4-O5 66°; S2-C4-O5-C6 88°; C4-O5-C6-O7 0°; O5-C6-C8-C9 -101°; C6-C8-C9-C10 56°,2.60
4,C1-S2-C4-O5 170°; S2-C4-O5-C6 -85°; C4-O5-C6-O7 0°; O5-C6-C8-C9 99°; C6-C8-C9-C10 -56°,2.97
5,C1-S2-C4-O5 67°; S2-C4-O5-C6 -179°; C4-O5-C6-O7 -1°; O5-C6-C8-C9 -97°; C6-C8-C9-C10 -63°,4.31

CC(C)CNS(=O)(=O)c1cccc(O)c1

conformer,shape,relative energy (kJ/mol)
1,C1-C2-C4-N5 -174°; C2-C4-N5-S6 -160°; C4-N5-S6-O7 -179°; N5-S6-C9-C10 86°; C12-C13-O14-H29 178°,0.00
2,C1-C2-C4-N5 64°; C2-C4-N5-S6 -155°; C4-N5-S6-O7 53°; N5-S6-C9-C10 -84°; C12-C13-O14-H29 -179°,1.22
3,C1-C2-C4-N5 66°; C2-C4-N5-S6 -149°; C4-N5-S6-O7 -177°; N5-S6-C9-C10 90°; C12-C13-O14-H29 178°,1.53
4,C1-C2-C4-N5 -177°; C2-C4-N5-S6 160°; C4-N5-S6-O7 176°; N5-S6-C9-C10 87°; C12-C13-O14-H29 2°,2.11
5,C1-C2-C4-N5 64°; C2-C4-N5-S6 -152°; C4-N5-S6-O7 -166°; N5-S6-C9-C10 -105°; C12-C13-O14-H29 -179°,4.36